Conformers, calculated (gas phase, atoms numbered as in the SMILES, hydrogens last, ±0.004 eV):

CC(=O)N/N=C/C=C\c1ccc(C)cc1

conformer	shape	ΔE (eV)
1	C1-C2-N4-N5 -1°; C2-N4-N5-C6 -179°; N5-C6-C7-C8 -176°; C7-C8-C9-C10 -140°	0.000
2	C1-C2-N4-N5 0°; C2-N4-N5-C6 -180°; N5-C6-C7-C8 -180°; C7-C8-C9-C10 -89°	0.070
3	C1-C2-N4-N5 -165°; C2-N4-N5-C6 -43°; N5-C6-C7-C8 -171°; C7-C8-C9-C10 34°	0.079
4	C1-C2-N4-N5 -163°; C2-N4-N5-C6 -44°; N5-C6-C7-C8 -171°; C7-C8-C9-C10 34°	0.080

CC(=O)N/N=C\C=C\c1ccc(C)cc1

conformer	shape	ΔE (eV)
1	C1-C2-N4-N5 1°; C2-N4-N5-C6 180°; N5-C6-C7-C8 -179°; C7-C8-C9-C10 1°	0.000
2	C1-C2-N4-N5 -9°; C2-N4-N5-C6 -174°; N5-C6-C7-C8 -38°; C7-C8-C9-C10 -10°	0.119
3	C1-C2-N4-N5 -10°; C2-N4-N5-C6 -175°; N5-C6-C7-C8 -38°; C7-C8-C9-C10 167°	0.120
4	C1-C2-N4-N5 160°; C2-N4-N5-C6 64°; N5-C6-C7-C8 179°; C7-C8-C9-C10 165°	0.142